# Calculated reaction enthalpies from bond strengths (gas phase, 298.15 K, bond dissociation enthalpies in kJ/mol, from a machine-learned potential, ±2 kJ/mol)

COC(=O)CC(C)C + chlorine, ClCl → COC(=O)CCl + CC(C)Cl: ΔH -79.4 kJ/mol
  broken: C-C in COC(=O)CC(C)C 354.3, Cl-Cl in chlorine, ClCl 242.0
  formed: C-Cl in COC(=O)CCl 318.9, C-Cl in CC(C)Cl 356.8